**Electron affinities of radicals (computed, isolated molecules, 298.15 K, machine-learned potential, ±2 kJ/mol)**

radical	anion	electron affinity (kJ/mol)
C=CC1CCN([NH])C(=O)C1	C=CC1CCN([NH-])C(=O)C1	86
C=CC1CCN(C[NH])C(=O)C1	C=CC1CCN(C[NH-])C(=O)C1	138
C=CC1[CH]C(=O)N(CN)CC1	C=CC1[CH-]C(=O)N(CN)CC1	149
C=CC1[CH]C(=O)N(N(C)C)CC1	C=CC1[CH-]C(=O)N(N(C)C)CC1	162
C=CC1[CH]C(=O)N(N)CC1	C=CC1[CH-]C(=O)N(N)CC1	165
C=CC1[CH]C(=O)N(Cc2ccccc2)CC1	C=CC1[CH-]C(=O)N(Cc2ccccc2)CC1	167
[CH2]C(=O)NN1CCC(C=C)CC1=O	C=CC1CCN(NC([CH2-])=O)C(=O)C1	189
C=CC1[CH]C(=O)N(NC(C)=O)CC1	C=CC1[CH-]C(=O)N(NC(C)=O)CC1	192
C=CC1[CH]C(=O)N(Cl)CC1	C=CC1[CH-]C(=O)N(Cl)CC1	194
C=CC1[CH]C(=O)N(F)CC1	C=CC1[CH-]C(=O)N(F)CC1	194
C=CC1[CH]C(=O)N(OC(C)=O)CC1	C=CC1[CH-]C(=O)N(OC(C)=O)CC1	200
[CH2]C(=O)ON1CCC(C=C)CC1=O	C=CC1CCN(OC([CH2-])=O)C(=O)C1	210
C=CC1CCN([N]C(C)=O)C(=O)C1	C=CC1CCN([N-]C(C)=O)C(=O)C1	256